Computed isomers of C8H12O3 (gas phase, 298.15 K, from a machine-learned potential, ±0.2 kcal/mol):

isomer,enthalpy above the lowest of these (kcal/mol)
C=C(CO/C=C/[C@H]1CO1)OC,0.0
C=C(CO/C=C\[C@H]1CO1)OC,0.8